Enthalpies of homolysis (computed, isolated molecules, 298.15 K, machine-learned potential, ±2 kJ/mol)

COc1ccc(CC=Cc2ccc(Cl)cc2)cc1:

| bond | radicals formed | enthalpy of homolysis (kJ/mol) |
| --- | --- | --- |
| C-O | [CH3] + [O]c1ccc(CC=Cc2ccc(Cl)cc2)cc1 | 268.4 |
| C-H | COc1ccc([CH]C=Cc2ccc(Cl)cc2)cc1 + [H] | 324.6 |
| C-C | COc1cc[c]cc1 + [CH2]C=Cc1ccc(Cl)cc1 | 354.4 |
| C-C | [CH2]c1ccc(OC)cc1 + [CH]=Cc1ccc(Cl)cc1 | 371.7 |
| C-Cl | COc1ccc(CC=Cc2cc[c]cc2)cc1 + [Cl] | 407.3 |
| C-H | [CH2]Oc1ccc(CC=Cc2ccc(Cl)cc2)cc1 + [H] | 407.9 |
| C-O | C[O] + Clc1ccc(C=CCc2cc[c]cc2)cc1 | 425.7 |
| C-H | COc1ccc(CC=[C]c2ccc(Cl)cc2)cc1 + [H] | 435.2 |
| C-H | COc1ccc(C[C]=Cc2ccc(Cl)cc2)cc1 + [H] | 450.5 |
| C-H | COc1ccc(CC=Cc2[c]cc(Cl)cc2)cc1 + [H] | 468.6 |
| C-H | COc1[c]cc(CC=Cc2ccc(Cl)cc2)cc1 + [H] | 470.5 |
| C-H | COc1c[c]c(CC=Cc2ccc(Cl)cc2)cc1 + [H] | 470.5 |
| C-H | COc1ccc(CC=Cc2c[c]c(Cl)cc2)cc1 + [H] | 477.7 |
| C-C | [CH]=CCc1ccc(OC)cc1 + Clc1cc[c]cc1 | 492.8 |

CP(C)(=O)C=CCCO:

| bond | radicals formed | enthalpy of homolysis (kJ/mol) |
| --- | --- | --- |
| C-C | [CH2]C=CP(C)(C)=O + [CH2]O | 316.2 |
| C-P | [CH3] + C[P](=O)C=CCCO | 362.1 |
| C-H | CP(C)(=O)C=C[CH]CO + [H] | 372.0 |
| C-H | CP(C)(=O)C=CC[CH]O + [H] | 386.7 |
| C-O | [CH2]CC=CP(C)(C)=O + [OH] | 409.6 |
| C-P | C[P](C)=O + [CH]=CCCO | 415.3 |
| C-H | [CH2]P(C)(=O)C=CCCO + [H] | 431.4 |
| C-H | CP(C)(=O)C=[C]CCO + [H] | 437.0 |
| C-C | [CH]=CP(C)(C)=O + [CH2]CO | 437.2 |
| C-H | CP(C)(=O)[C]=CCCO + [H] | 441.7 |
| O-H | CP(C)(=O)C=CCC[O] + [H] | 455.4 |

CP(C)(=O)C=CCCl:

| bond | radicals formed | enthalpy of homolysis (kJ/mol) |
| --- | --- | --- |
| C-Cl | [CH2]C=CP(C)(C)=O + [Cl] | 290.7 |
| C-H | CP(C)(=O)C=C[CH]Cl + [H] | 349.4 |
| C-P | [CH3] + C[P](=O)C=CCCl | 357.7 |
| C-P | C[P](C)=O + [CH]=CCCl | 406.2 |
| C-C | [CH]=CP(C)(C)=O + [CH2]Cl | 414.5 |
| C-H | [CH2]P(C)(=O)C=CCCl + [H] | 431.1 |
| C-H | CP(C)(=O)[C]=CCCl + [H] | 448.5 |
| C-H | CP(C)(=O)C=[C]CCl + [H] | 453.1 |

CP(C)C=CCS(C)(=O)=O:

| bond | radicals formed | enthalpy of homolysis (kJ/mol) |
| --- | --- | --- |
| C-S | [CH2]C=CP(C)C + C[S](=O)=O | 242.3 |
| C-P | [CH3] + C[P]C=CCS(C)(=O)=O | 292.0 |
| C-S | CP(C)C=CC[S](=O)=O + [CH3] | 300.5 |
| C-P | C[P]C + [CH]=CCS(C)(=O)=O | 356.6 |
| C-H | CP(C)C=C[CH]S(C)(=O)=O + [H] | 358.1 |
| C-H | [CH2]P(C)C=CCS(C)(=O)=O + [H] | 410.7 |
| C-H | CP(C)[C]=CCS(C)(=O)=O + [H] | 426.4 |
| C-C | [CH]=CP(C)C + [CH2]S(C)(=O)=O | 433.1 |
| C-H | [CH2]S(=O)(=O)CC=CP(C)C + [H] | 437.5 |
| C-H | CP(C)C=[C]CS(C)(=O)=O + [H] | 448.3 |

CP(C)CC=CCCO:

| bond | radicals formed | enthalpy of homolysis (kJ/mol) |
| --- | --- | --- |
| C-P | C[P]C + [CH2]C=CCCO | 249.9 |
| C-C | [CH2]C=CCP(C)C + [CH2]O | 304.0 |
| C-P | [CH3] + C[P]CC=CCCO | 313.1 |
| C-H | CP(C)[CH]C=CCCO + [H] | 357.7 |
| C-H | CP(C)CC=C[CH]CO + [H] | 364.4 |
| C-H | CP(C)CC=CC[CH]O + [H] | 394.4 |
| C-O | [CH2]CC=CCP(C)C + [OH] | 399.6 |
| C-C | [CH2]P(C)C + [CH]=CCCO | 406.3 |
| C-H | [CH2]P(C)CC=CCCO + [H] | 407.7 |
| C-C | [CH]=CCP(C)C + [CH2]CO | 428.8 |
| O-H | CP(C)CC=CCC[O] + [H] | 443.9 |
| C-H | CP(C)CC=[C]CCO + [H] | 451.3 |
| C-H | CP(C)C[C]=CCCO + [H] | 451.4 |

CP(C)CC=CCc1ccccc1:

| bond | radicals formed | enthalpy of homolysis (kJ/mol) |
| --- | --- | --- |
| C-P | C[P]C + [CH2]C=CCc1ccccc1 | 251.3 |
| C-P | [CH3] + C[P]CC=CCc1ccccc1 | 311.3 |
| C-H | CP(C)CC=C[CH]c1ccccc1 + [H] | 341.1 |
| C-H | CP(C)[CH]C=CCc1ccccc1 + [H] | 356.7 |
| C-C | [CH2]C=CCP(C)C + [c]1ccccc1 | 369.1 |
| C-C | [CH]=CCP(C)C + [CH2]c1ccccc1 | 375.2 |
| C-H | [CH2]P(C)CC=CCc1ccccc1 + [H] | 407.8 |
| C-C | [CH2]P(C)C + [CH]=CCc1ccccc1 | 408.9 |
| C-H | CP(C)C[C]=CCc1ccccc1 + [H] | 452.8 |
| C-H | CP(C)CC=[C]Cc1ccccc1 + [H] | 455.4 |
| C-H | CP(C)CC=CCc1c[c]ccc1 + [H] | 470.5 |
| C-H | CP(C)CC=CCc1[c]cccc1 + [H] | 472.3 |
| C-H | CP(C)CC=CCc1cc[c]cc1 + [H] | 472.3 |

CP(C)CC=CF:

| bond | radicals formed | enthalpy of homolysis (kJ/mol) |
| --- | --- | --- |
| C-P | C[P]C + [CH2]C=CF | 248.8 |
| C-P | [CH3] + C[P]CC=CF | 311.6 |
| C-H | CP(C)[CH]C=CF + [H] | 355.3 |
| C-H | [CH2]P(C)CC=CF + [H] | 406.6 |
| C-C | [CH2]P(C)C + [CH]=CF | 420.3 |
| C-H | CP(C)C[C]=CF + [H] | 465.7 |
| C-H | CP(C)CC=[C]F + [H] | 474.3 |
| C-F | [CH]=CCP(C)C + [F] | 520.7 |

CS(=O)(=O)C=CCC(=O)O:

| bond | radicals formed | enthalpy of homolysis (kJ/mol) |
| --- | --- | --- |
| C-S | [CH3] + O=C(O)CC=C[S](=O)=O | 302.7 |
| C-C | [CH2]C=CS(C)(=O)=O + O=[C]O | 323.0 |
| C-S | C[S](=O)=O + [CH]=CCC(=O)O | 338.8 |
| C-H | CS(=O)(=O)C=C[CH]C(=O)O + [H] | 349.2 |
| C-C | [CH]=CS(C)(=O)=O + [CH2]C(=O)O | 405.6 |
| C-H | [CH2]S(=O)(=O)C=CCC(=O)O + [H] | 436.1 |
| C-H | CS(=O)(=O)C=[C]CC(=O)O + [H] | 445.3 |
| C-O | CS(=O)(=O)C=CC[C]=O + [OH] | 458.4 |
| O-H | CS(=O)(=O)C=CCC([O])=O + [H] | 463.4 |
| C-H | CS(=O)(=O)[C]=CCC(=O)O + [H] | 464.5 |